Computed bond lengths and angles of C[Si](C)(C)[C@]1(CO)CCCO1 (isolated molecules, atoms numbered as in the SMILES, hydrogens last)

bond: length (Å)
C1-Si2: 1.863
Si2-C3: 1.869
Si2-C4: 1.871
Si2-C5: 1.905
C5-C6: 1.520
C6-O7: 1.414
C5-C8: 1.547
C8-C9: 1.531
C9-C10: 1.517
C10-O11: 1.424
O11-C5: 1.458

angle: value (degrees)
C1-Si2-C3: 110.9
C1-Si2-C4: 108.7
C1-Si2-C5: 111.5
C3-Si2-C4: 110.5
C3-Si2-C5: 107.9
C4-Si2-C5: 107.2
Si2-C5-C6: 114.5
Si2-C5-C8: 113.3
Si2-C5-O11: 105.6
C6-C5-C8: 109.6
C6-C5-O11: 107.5
C8-C5-O11: 105.8
C5-C6-O7: 112.4
C5-C8-C9: 104.0